## Calculated effects of one substituent (isolated molecules, 298.15 K, ±0.5 kcal/mol)

### Bond dissociation enthalpy

substituent: molecule | product | bond dissociation enthalpy (kcal/mol)
- bromo: CC(=O)c1ccc2cccc(Br)c2c1 | CC(=O)c1ccc2c[c]cc(Br)c2c1 + [H] | 113.0
- ethyl: CCc1cccc2ccc(C(C)=O)cc12 | CCc1c[c]cc2ccc(C(C)=O)cc12 + [H] | 112.7
- chloro: CC(=O)c1ccc2cccc(Cl)c2c1 | CC(=O)c1ccc2c[c]cc(Cl)c2c1 + [H] | 113.1
- H: CC(=O)c1ccc2ccccc2c1 | CC(=O)c1ccc2c[c]ccc2c1 + [H] | 112.8
- vinyl: C=Cc1cccc2ccc(C(C)=O)cc12 | C=Cc1c[c]cc2ccc(C(C)=O)cc12 + [H] | 112.8
- acetamido: CC(=O)Nc1cccc2ccc(C(C)=O)cc12 | CC(=O)Nc1c[c]cc2ccc(C(C)=O)cc12 + [H] | 112.7
- hydroxy: CC(=O)c1ccc2cccc(O)c2c1 | CC(=O)c1ccc2c[c]cc(O)c2c1 + [H] | 112.8
- ethynyl: C#Cc1cccc2ccc(C(C)=O)cc12 | C#Cc1c[c]cc2ccc(C(C)=O)cc12 + [H] | 113.1
- acetoxy: CC(=O)Oc1cccc2ccc(C(C)=O)cc12 | CC(=O)Oc1c[c]cc2ccc(C(C)=O)cc12 + [H] | 113.1
- amino: CC(=O)c1ccc2cccc(N)c2c1 | CC(=O)c1ccc2c[c]cc(N)c2c1 + [H] | 112.6
- aminomethyl: CC(=O)c1ccc2cccc(CN)c2c1 | CC(=O)c1ccc2c[c]cc(CN)c2c1 + [H] | 112.8
- mercapto: CC(=O)c1ccc2cccc(S)c2c1 | CC(=O)c1ccc2c[c]cc(S)c2c1 + [H] | 112.8
- nitro: CC(=O)c1ccc2cccc([N+](=O)[O-])c2c1 | CC(=O)c1ccc2c[c]cc([N+](=O)[O-])c2c1 + [H] | 113.8
- methyl: CC(=O)c1ccc2cccc(C)c2c1 | CC(=O)c1ccc2c[c]cc(C)c2c1 + [H] | 112.7
- isopropyl: CC(=O)c1ccc2cccc(C(C)C)c2c1 | CC(=O)c1ccc2c[c]cc(C(C)C)c2c1 + [H] | 112.6
- methylsulfonyl: CC(=O)c1ccc2cccc(S(C)(=O)=O)c2c1 | CC(=O)c1ccc2c[c]cc(S(C)(=O)=O)c2c1 + [H] | 113.4
- methoxycarbonyl: COC(=O)c1cccc2ccc(C(C)=O)cc12 | COC(=O)c1c[c]cc2ccc(C(C)=O)cc12 + [H] | 113.2
- formyl: CC(=O)c1ccc2cccc(C=O)c2c1 | CC(=O)c1ccc2c[c]cc(C=O)c2c1 + [H] | 113.3
- methoxy: COc1cccc2ccc(C(C)=O)cc12 | COc1c[c]cc2ccc(C(C)=O)cc12 + [H] | 112.5
- carboxy: CC(=O)c1ccc2cccc(C(=O)O)c2c1 | CC(=O)c1ccc2c[c]cc(C(=O)O)c2c1 + [H] | 113.3

### Deprotonation enthalpy

substituent: molecule | product | deprotonation enthalpy (kcal/mol)
- methoxycarbonyl: COC(=O)C(C)CC(F)(F)F | COC(=O)[C-](C)CC(F)(F)F | 362.0
- nitro: CC(CC(F)(F)F)[N+](=O)[O-] | C[C-](CC(F)(F)F)[N+](=O)[O-] | 346.5
- carbamoyl: CC(CC(F)(F)F)C(N)=O | C[C-](CC(F)(F)F)C(N)=O | 365.3
- carboxy: CC(CC(F)(F)F)C(=O)O | C[C-](CC(F)(F)F)C(=O)O | 358.5
- formyl: CC(C=O)CC(F)(F)F | C[C-](C=O)CC(F)(F)F | 353.5
- methylsulfonyl: CC(CC(F)(F)F)S(C)(=O)=O | C[C-](CC(F)(F)F)S(C)(=O)=O | 359.2
- acetyl: CC(=O)C(C)CC(F)(F)F | CC(=O)[C-](C)CC(F)(F)F | 359.1
- cyano: CC(C#N)CC(F)(F)F | C[C-](C#N)CC(F)(F)F | 363.8

### Hydrogenation of the C#C bond to C=C with [H][H]

substituent: molecule | product | reaction enthalpy (kcal/mol)
- hydroxymethyl: OCC#CCCO | OCC=CCCO | -40.4
- vinyl: C=CCC#CCO | C=CCC=CCO | -40.8
- formyl: O=CCC#CCO | O=CCC=CCO | -42.0
- nitro: O=[N+]([O-])CC#CCO | O=[N+]([O-])CC=CCO | -45.2
- isopropyl: CC(C)CC#CCO | CC(C)CC=CCO | -40.3
- hydroxy: OCC#CCO | OCC=CCO | -42.7
- methoxycarbonyl: COC(=O)CC#CCO | COC(=O)CC=CCO | -43.0
- trifluoromethyl: OCC#CCC(F)(F)F | OCC=CCC(F)(F)F | -42.8
- dimethylamino: CN(C)CC#CCO | CN(C)CC=CCO | -42.8
- fluoro: OCC#CCF | OCC=CCF | -43.4
- benzyl: OCC#CCCc1ccccc1 | OCC=CCCc1ccccc1 | -41.0
- tert-butyl: CC(C)(C)CC#CCO | CC(C)(C)CC=CCO | -39.6
- carbamoyl: NC(=O)CC#CCO | NC(=O)CC=CCO | -41.4
- acetyl: CC(=O)CC#CCO | CC(=O)CC=CCO | -41.9
- aminomethyl: NCCC#CCO | NCCC=CCO | -41.4
- mercapto: OCC#CCS | OCC=CCS | -43.1
- amino: NCC#CCO | NCC=CCO | -41.4
- cyano: N#CCC#CCO | N#CCC=CCO | -44.8
- ethyl: CCCC#CCO | CCCC=CCO | -40.5
- methyl: CCC#CCO | CCC=CCO | -40.7